Bond lengths and angles (calculated, gas phase, atoms numbered as in the SMILES, hydrogens last):

NC[C@@H]1c2c(Br)ccc(C(F)(F)F)c2C[C@H]1S(N)(=O)=O

bond     length (Å)
N1-C2    1.461
C2-C3    1.531
C3-C4    1.506
C4:C5    1.387
C5-Br6   1.889
C5:C7    1.390
C7:C8    1.390
C8:C9    1.392
C9-C10   1.499
C10-F11  1.334
C10-F12  1.342
C10-F13  1.340
C9:C14   1.391
C14-C15  1.505
C15-C16  1.538
C16-S17  1.777
S17-N18  1.647
S17=O19  1.430
S17=O20  1.429
C16-C3   1.545
C14:C4   1.393

angle      value (degrees)
N1-C2-C3   110.2
C2-C3-C4   112.6
C2-C3-C16  110.8
C4-C3-C16  103.0
C3-C4-C5   129.0
C3-C4-C14  111.7
C5-C4-C14  119.3
C4-C5-Br6  120.4
C4-C5-C7   120.8
Br6-C5-C7  118.8
C5-C7-C8   119.5
C7-C8-C9   120.3
C8-C9-C10  120.5
C8-C9-C14  119.7

NN[C@H]1CN[C@@](Cl)(CC(=O)c2nccn2C=O)NC1

bond     length (Å)
N1-N2    1.427
N2-C3    1.458
C3-C4    1.523
C4-N5    1.459
N5-C6    1.429
C6-Cl7   1.875
C6-C8    1.527
C8-C9    1.510
C9=O10   1.214
C9-C11   1.481
C11:N12  1.312
N12:C13  1.377
C13:C14  1.362
C14:N15  1.379
N15-C16  1.415
C16=O17  1.199
C6-N18   1.423
N18-C19  1.459
C19-C3   1.520
N15:C11  1.381

angle       value (degrees)
N1-N2-C3    109.7
N2-C3-C4    109.2
N2-C3-C19   110.4
C4-C3-C19   108.7
C3-C4-N5    112.2
C4-N5-C6    114.2
N5-C6-Cl7   106.1
N5-C6-C8    111.0
N5-C6-N18   114.0
Cl7-C6-C8   106.8
Cl7-C6-N18  109.7
C8-C6-N18   109.1
C6-C8-C9    112.9
C8-C9-O10   122.7

COC(=O)c1cccc(Cc2ccccc2)c1

bond     length (Å)
C1-O2    1.431
O2-C3    1.342
C3=O4    1.207
C3-C5    1.486
C5:C6    1.391
C6:C7    1.391
C7:C8    1.388
C8:C9    1.398
C9-C10   1.509
C10-C11  1.509
C11:C12  1.396
C12:C13  1.388
C13:C14  1.393
C14:C15  1.388
C15:C16  1.393
C9:C17   1.388
C17:C5   1.396
C16:C11  1.392

angle       value (degrees)
C1-O2-C3    114.2
O2-C3-O4    123.1
O2-C3-C5    112.6
O4-C3-C5    124.3
C3-C5-C6    122.2
C3-C5-C17   117.6
C6-C5-C17   120.2
C5-C6-C7    119.3
C6-C7-C8    120.3
C7-C8-C9    120.8
C8-C9-C10   120.5
C8-C9-C17   118.6
C10-C9-C17  120.9
C9-C10-C11  112.8

O[C@@H](Br)CCc1ccncc1

bond     length (Å)
O1-C2    1.379
C2-Br3   1.993
C2-C4    1.507
C4-C5    1.528
C5-C6    1.503
C6:C7    1.391
C7:C8    1.391
C8:N9    1.334
N9:C10   1.337
C10:C11  1.388
C11:C6   1.394

angle       value (degrees)
O1-C2-Br3   110.2
O1-C2-C4    108.5
Br3-C2-C4   110.2
C2-C4-C5    114.4
C4-C5-C6    112.4
C5-C6-C7    121.7
C5-C6-C11   121.2
C7-C6-C11   117.0
C6-C7-C8    119.3
C7-C8-N9    123.9
C8-N9-C10   116.5
N9-C10-C11  123.9
C10-C11-C6  119.4

C=C(/C=C\[Si](C)(C)C)[N+](=O)[O-]

bond    length (Å)
C1=C2   1.330
C2-C3   1.466
C3=C4   1.342
C4-Si5  1.878
Si5-C6  1.870
Si5-C7  1.867
Si5-C8  1.867
C2-N9   1.481
N9=O10  1.221
N9-O11  1.223

angle       value (degrees)
C1-C2-C3    127.2
C1-C2-N9    117.4
C3-C2-N9    115.3
C2-C3-C4    124.3
C3-C4-Si5   131.7
C4-Si5-C6   110.4
C4-Si5-C7   104.9
C4-Si5-C8   113.1
C6-Si5-C7   108.8
C6-Si5-C8   110.6
C7-Si5-C8   108.9
C2-N9-O10   118.7
C2-N9-O11   116.4
O10-N9-O11  124.9

NN([C@@H]1NCNC[C@H]1C(F)(F)F)C(F)(F)F

bond     length (Å)
N1-N2    1.415
N2-C3    1.451
C3-N4    1.456
N4-C5    1.448
C5-N6    1.457
N6-C7    1.455
C7-C8    1.532
C8-C9    1.514
C9-F10   1.335
C9-F11   1.341
C9-F12   1.343
N2-C13   1.409
C13-F14  1.347
C13-F15  1.327
C13-F16  1.335
C8-C3    1.536

angle      value (degrees)
N1-N2-C3   112.1
N1-N2-C13  113.3
C3-N2-C13  117.3
N2-C3-N4   112.0
N2-C3-C8   110.6
N4-C3-C8   111.3
C3-N4-C5   110.5
N4-C5-N6   110.6
C5-N6-C7   110.9
N6-C7-C8   108.6
C7-C8-C9   110.5
C7-C8-C3   108.2
C9-C8-C3   112.7
C8-C9-F10  112.7